Bonds broken and formed, computed (gas phase, 298.15 K, bond dissociation enthalpies in kJ/mol, from a machine-learned potential, ±2 kJ/mol):

COCN(C)N=O + N -> CN(CN)N=O + CO
Broken: C-O in COCN(C)N=O 329.2, N-H in N 448.6
Formed: C-N in CN(CN)N=O 326.4, O-H in CO 438.1
ΔH = 777.8 - 764.5 = 13.3 kJ/mol

COC(Cc1ccncc1)OC + Br -> COC(Br)Cc1ccncc1 + CO
Broken: C-O in COC(Cc1ccncc1)OC 371.1, Br-H in Br 364.7
Formed: C-Br in COC(Br)Cc1ccncc1 293.5, O-H in CO 438.1
ΔH = 735.8 - 731.6 = 4.2 kJ/mol